Calculated conformers (isolated molecules, atoms numbered as in the SMILES, hydrogens last, ±0.4 kJ/mol):

**CC(C)(/C=N\O)c1c[nH]c(Nc2cccc3cnnnc23)n1**

conformer,shape,energy above the lowest (kJ/mol)
1,C1-C2-C4-N5 -59°; C4-N5-O6-H30 -180°; C1-C2-C7-C8 2°; N9-C10-N11-C12 179°; C10-N11-C12-C13 0°,0.00
2,C1-C2-C4-N5 -175°; C4-N5-O6-H30 178°; C1-C2-C7-C8 -116°; N9-C10-N11-C12 -174°; C10-N11-C12-C13 -3°,3.27
3,C1-C2-C4-N5 -174°; C4-N5-O6-H30 -27°; C1-C2-C7-C8 -4°; N9-C10-N11-C12 -179°; C10-N11-C12-C13 -4°; hydrogen bond O6-H···N22 1.78 Å,7.10

**NC[C@@H]1CC[C@H](C(F)F)CC1**

conformer,shape,energy above the lowest (kJ/mol)
1,H12-N1-C2-C3 69°; N1-C2-C3-C4 -175°; C5-C6-C7-F8 176°; C2 on C3 equatorial; C7 on C6 axial,0.00
2,H12-N1-C2-C3 -56°; N1-C2-C3-C4 -62°; C5-C6-C7-F8 176°; C2 on C3 equatorial; C7 on C6 axial,0.75
3,H12-N1-C2-C3 79°; N1-C2-C3-C4 65°; C5-C6-C7-F8 179°; C2 on C3 equatorial; C7 on C6 axial,0.82
4,H12-N1-C2-C3 170°; N1-C2-C3-C4 -175°; C5-C6-C7-F8 58°; C2 on C3 equatorial; C7 on C6 axial,3.97
5,H12-N1-C2-C3 -62°; N1-C2-C3-C4 -175°; C5-C6-C7-F8 58°; C2 on C3 equatorial; C7 on C6 axial,4.54

**COC(=O)CC[N+](C)(C)[O-]**

conformer,shape,energy above the lowest (kJ/mol)
1,C1-O2-C3-O4 0°; O2-C3-C5-C6 -179°; C3-C5-C6-N7 95°; C5-C6-N7-C8 -66°,0.00
2,C1-O2-C3-O4 -1°; O2-C3-C5-C6 177°; C3-C5-C6-N7 163°; C5-C6-N7-C8 -172°,3.92
3,C1-O2-C3-O4 -8°; O2-C3-C5-C6 -139°; C3-C5-C6-N7 76°; C5-C6-N7-C8 -160°,4.62
4,C1-O2-C3-O4 14°; O2-C3-C5-C6 55°; C3-C5-C6-N7 61°; C5-C6-N7-C8 -175°,7.69

**NC[C@H](O)N=O**

conformer,shape,energy above the lowest (kJ/mol)
1,H7-N1-C2-C3 67°; N1-C2-C3-O4 58°; C2-C3-O4-H12 -126°; C2-C3-N5-O6 123°; hydrogen bond O4-H···O6 1.92 Å,0.00
2,H7-N1-C2-C3 -156°; N1-C2-C3-O4 51°; C2-C3-O4-H12 -43°; C2-C3-N5-O6 110°; hydrogen bond O4-H···N1 2.22 Å,2.46
3,H7-N1-C2-C3 54°; N1-C2-C3-O4 -58°; C2-C3-O4-H12 -120°; C2-C3-N5-O6 121°; hydrogen bond O4-H···O6 1.92 Å,3.08
4,H7-N1-C2-C3 -180°; N1-C2-C3-O4 -62°; C2-C3-O4-H12 -124°; C2-C3-N5-O6 125°; hydrogen bond O4-H···O6 1.92 Å,3.18
5,H7-N1-C2-C3 -161°; N1-C2-C3-O4 46°; C2-C3-O4-H12 -31°; C2-C3-N5-O6 -106°; hydrogen bond O4-H···N1 2.09 Å,6.02

**N#CCCC(=S)OCN**

conformer,shape,energy above the lowest (kJ/mol)
1,C2-C3-C4-C5 -178°; C3-C4-C5-S6 -106°; C4-C5-O7-C8 -179°; C5-O7-C8-N9 -75°; O7-C8-N9-H16 68°,0.00
2,C2-C3-C4-C5 59°; C3-C4-C5-S6 -138°; C4-C5-O7-C8 -179°; C5-O7-C8-N9 -76°; O7-C8-N9-H16 -59°,0.88
3,C2-C3-C4-C5 -58°; C3-C4-C5-S6 -85°; C4-C5-O7-C8 -169°; C5-O7-C8-N9 167°; O7-C8-N9-H16 63°,1.45
4,C2-C3-C4-C5 -178°; C3-C4-C5-S6 -98°; C4-C5-O7-C8 -178°; C5-O7-C8-N9 -180°; O7-C8-N9-H16 62°,4.85
5,C2-C3-C4-C5 59°; C3-C4-C5-S6 -139°; C4-C5-O7-C8 -180°; C5-O7-C8-N9 -75°; O7-C8-N9-H16 100°,11.83

**FC(F)[C@H](F)c1ccccc1**

conformer,shape,energy above the lowest (kJ/mol)
1,F1-C2-C4-F5 -61°; C2-C4-C6-C7 87°,0.00
2,F1-C2-C4-F5 57°; C2-C4-C6-C7 -91°,4.64